## Reaction enthalpies from bond strengths, calculated (isolated molecules, 298.15 K, bond dissociation enthalpies in kJ/mol, machine-learned potential, ±3 kJ/mol)

COc1ccc(-c2ccc(CC(=O)O)[nH]2)cc1 + methane (C) → propionic acid (CCC(=O)O) + COc1ccc(-c2ccc[nH]2)cc1
Broken: C-C in COc1ccc(-c2ccc(CC(=O)O)[nH]2)cc1 451, C-H in methane (C) 438
Formed: C-C in propionic acid (CCC(=O)O) 363, C-H in COc1ccc(-c2ccc[nH]2)cc1 501
ΔH = 889 - 864 = 25 kJ/mol